# Computed conformers of N#CCC(=C=O)OC(F)(F)F (gas phase, atoms numbered as in the SMILES, hydrogens last, ±0.004 eV)

| conformer | shape | relative energy (eV) |
| --- | --- | --- |
| 1 | C2-C3-C4-C5 -111°; C3-C4-O7-C8 96°; C4-O7-C8-F9 -176° | 0.000 |
| 2 | C2-C3-C4-C5 115°; C3-C4-O7-C8 112°; C4-O7-C8-F9 64° | 0.033 |